Calculated effects of one substituent (gas phase, 298.15 K, machine-learned potential, ±0.5 kcal/mol)

**Bond dissociation enthalpy**

substituent: molecule; product; bond dissociation enthalpy (kcal/mol)
- 2-thienyl: NC(=O)C(Nc1cccs1)C(=O)O; NC(=O)[CH]C(=O)O + [NH]c1cccs1; 60.2
- phenoxy: NC(=O)C(NOc1ccccc1)C(=O)O; NC(=O)[CH]C(=O)O + [NH]Oc1ccccc1; 65.7
- dimethylphosphino: CP(C)NC(C(N)=O)C(=O)O; CP(C)[NH] + NC(=O)[CH]C(=O)O; 69.8
- cyclopropyl: NC(=O)C(NC1CC1)C(=O)O; NC(=O)[CH]C(=O)O + [NH]C1CC1; 75.7
- cyanomethyl: N#CCNC(C(N)=O)C(=O)O; N#CC[NH] + NC(=O)[CH]C(=O)O; 80.0
- tert-butyl: CC(C)(C)NC(C(N)=O)C(=O)O; CC(C)(C)[NH] + NC(=O)[CH]C(=O)O; 80.8
- H: NC(=O)C(N)C(=O)O; NC(=O)[CH]C(=O)O + [NH2]; 83.1

**Deprotonation enthalpy**

substituent: molecule; product; deprotonation enthalpy (kcal/mol)
- methylsulfonyl: CC(C)(C)C(N)C(=O)OCS(C)(=O)=O; CC(C)(C)[C-](N)C(=O)OCS(C)(=O)=O; 353.0
- bromo: CC(C)(C)C(N)C(=O)OCBr; CC(C)(C)[C-](N)C(=O)OCBr; 359.0
- cyano: CC(C)(C)C(N)C(=O)OCC#N; CC(C)(C)[C-](N)C(=O)OCC#N; 359.9
- hydroxymethyl: CC(C)(C)C(N)C(=O)OCCO; CC(C)(C)[C-](N)C(=O)OCCO; 361.5
- acetyl: CC(=O)COC(=O)C(N)C(C)(C)C; CC(=O)COC(=O)[C-](N)C(C)(C)C; 363.0
- fluoro: CC(C)(C)C(N)C(=O)OCF; CC(C)(C)[C-](N)C(=O)OCF; 363.3
- acetoxy: CC(=O)OCOC(=O)C(N)C(C)(C)C; CC(=O)OCOC(=O)[C-](N)C(C)(C)C; 363.3
- hydroxy: CC(C)(C)C(N)C(=O)OCO; CC(C)(C)[C-](N)C(=O)OCO; 363.5
- methylthio: CSCOC(=O)C(N)C(C)(C)C; CSCOC(=O)[C-](N)C(C)(C)C; 367.8
- ethynyl: C#CCOC(=O)C(N)C(C)(C)C; C#CCOC(=O)[C-](N)C(C)(C)C; 367.9
- benzyl: CC(C)(C)C(N)C(=O)OCCc1ccccc1; CC(C)(C)[C-](N)C(=O)OCCc1ccccc1; 368.2
- mercapto: CC(C)(C)C(N)C(=O)OCS; CC(C)(C)[C-](N)C(=O)OCS; 368.6
- phenyl: CC(C)(C)C(N)C(=O)OCc1ccccc1; CC(C)(C)[C-](N)C(=O)OCc1ccccc1; 369.1
- aminomethyl: CC(C)(C)C(N)C(=O)OCCN; CC(C)(C)[C-](N)C(=O)OCCN; 370.5
- cyclopropyl: CC(C)(C)C(N)C(=O)OCC1CC1; CC(C)(C)[C-](N)C(=O)OCC1CC1; 371.2
- isopropyl: CC(C)COC(=O)C(N)C(C)(C)C; CC(C)COC(=O)[C-](N)C(C)(C)C; 371.5
- methyl: CCOC(=O)C(N)C(C)(C)C; CCOC(=O)[C-](N)C(C)(C)C; 372.4
- dimethylamino: CN(C)COC(=O)C(N)C(C)(C)C; CN(C)COC(=O)[C-](N)C(C)(C)C; 372.7
- H: COC(=O)C(N)C(C)(C)C; COC(=O)[C-](N)C(C)(C)C; 373.1
- amino: CC(C)(C)C(N)C(=O)OCN; CC(C)(C)[C-](N)C(=O)OCN; 377.1

**Proton affinity**

substituent: molecule; product; proton affinity (kcal/mol)
- nitro: O=[N+]([O-])c1cc(C(F)(F)F)[nH]n1; O=[N+]([O-])c1cc(C(F)(F)F)[nH][nH+]1; 189.0
- methylsulfonyl: CS(=O)(=O)c1cc(C(F)(F)F)[nH]n1; CS(=O)(=O)c1cc(C(F)(F)F)[nH][nH+]1; 197.5
- formyl: O=Cc1cc(C(F)(F)F)[nH]n1; O=Cc1cc(C(F)(F)F)[nH][nH+]1; 197.8
- chloro: FC(F)(F)c1cc(Cl)n[nH]1; FC(F)(F)c1cc(Cl)[nH+][nH]1; 199.2
- bromo: FC(F)(F)c1cc(Br)n[nH]1; FC(F)(F)c1cc(Br)[nH+][nH]1; 200.4
- carboxy: O=C(O)c1cc(C(F)(F)F)[nH]n1; O=C(O)c1cc(C(F)(F)F)[nH][nH+]1; 201.1
- carbamoyl: NC(=O)c1cc(C(F)(F)F)[nH]n1; NC(=O)c1cc(C(F)(F)F)[nH][nH+]1; 202.0
- H: FC(F)(F)c1ccn[nH]1; FC(F)(F)c1cc[nH+][nH]1; 203.6
- hydroxy: Oc1cc(C(F)(F)F)[nH]n1; Oc1cc(C(F)(F)F)[nH][nH+]1; 204.0
- mercapto: FC(F)(F)c1cc(S)n[nH]1; FC(F)(F)c1cc(S)[nH+][nH]1; 204.1
- methoxycarbonyl: COC(=O)c1cc(C(F)(F)F)[nH]n1; COC(=O)c1cc(C(F)(F)F)[nH][nH+]1; 204.9
- vinyl: C=Cc1cc(C(F)(F)F)[nH]n1; C=Cc1cc(C(F)(F)F)[nH][nH+]1; 207.8
- methoxy: COc1cc(C(F)(F)F)[nH]n1; COc1cc(C(F)(F)F)[nH][nH+]1; 208.5
- acetoxy: CC(=O)Oc1cc(C(F)(F)F)[nH]n1; CC(=O)Oc1cc(C(F)(F)F)[nH][nH+]1; 210.0
- phenyl: FC(F)(F)c1cc(-c2ccccc2)n[nH]1; FC(F)(F)c1cc(-c2ccccc2)[nH+][nH]1; 210.4
- ethyl: CCc1cc(C(F)(F)F)[nH]n1; CCc1cc(C(F)(F)F)[nH][nH+]1; 210.6
- amino: Nc1cc(C(F)(F)F)[nH]n1; Nc1cc(C(F)(F)F)[nH][nH+]1; 211.3
- hydroxymethyl: OCc1cc(C(F)(F)F)[nH]n1; OCc1cc(C(F)(F)F)[nH][nH+]1; 211.5
- cyclopropyl: FC(F)(F)c1cc(C2CC2)n[nH]1; FC(F)(F)c1cc(C2CC2)[nH+][nH]1; 211.5
- benzyl: FC(F)(F)c1cc(Cc2ccccc2)n[nH]1; FC(F)(F)c1cc(Cc2ccccc2)[nH+][nH]1; 214.2